Calculated electron affinities of radicals (gas phase, 298.15 K, from a machine-learned potential, ±2 kJ/mol):

radical                               anion                                  electron affinity (kJ/mol)
CS[CH]C(=O)C=CCC#N                    CS[CH-]C(=O)C=CCC#N                    214
CS(=O)(=O)CC=CC(=O)[CH]O              CS(=O)(=O)CC=CC(=O)[CH-]O              234
[CH2]S(=O)(=O)CC=CC(=O)CF             [CH2-]S(=O)(=O)CC=CC(=O)CF             254
[CH2]S(=O)(=O)CC=CC(=O)Cc1ccccc1      [CH2-]S(=O)(=O)CC=CC(=O)Cc1ccccc1      259
CS(=O)(=O)CC=CC(=O)[CH]F              CS(=O)(=O)CC=CC(=O)[CH-]F              260
CSCC(=O)C=C[CH]C#N                    CSCC(=O)C=C[CH-]C#N                    264
[CH2]S(=O)(=O)CC=CC(=O)CS(C)(=O)=O    [CH2-]S(=O)(=O)CC=CC(=O)CS(C)(=O)=O    265
[CH2]S(=O)(=O)CC=CC(=O)CO             [CH2-]S(=O)(=O)CC=CC(=O)CO             266
[CH2]S(=O)(=O)CC=CC(=O)C[N+](=O)[O-]  [CH2-]S(=O)(=O)CC=CC(=O)C[N+](=O)[O-]  268
CS(=O)(=O)[CH]C=CC(=O)Cc1ccccc1       CS(=O)(=O)[CH-]C=CC(=O)Cc1ccccc1       287
CS(=O)(=O)CC=CC(=O)[CH]c1ccccc1       CS(=O)(=O)CC=CC(=O)[CH-]c1ccccc1       290
[CH2]S(=O)(=O)CC(=O)C=CCS(C)(=O)=O    [CH2-]S(=O)(=O)CC(=O)C=CCS(C)(=O)=O    291
CS(=O)(=O)CC=CC(=O)C[O]               CS(=O)(=O)CC=CC(=O)C[O-]               295
CS(=O)(=O)[CH]C=CC(=O)CF              CS(=O)(=O)[CH-]C=CC(=O)CF              303
CS(=O)(=O)[CH]C=CC(=O)CO              CS(=O)(=O)[CH-]C=CC(=O)CO              304
CS(=O)(=O)[CH]C=CC(=O)CS(C)(=O)=O     CS(=O)(=O)[CH-]C=CC(=O)CS(C)(=O)=O     317
CS(=O)(=O)[CH]C=CC(=O)C[N+](=O)[O-]   CS(=O)(=O)[CH-]C=CC(=O)C[N+](=O)[O-]   329
CS(=O)(=O)[CH]C(=O)C=CCS(C)(=O)=O     CS(=O)(=O)[CH-]C(=O)C=CCS(C)(=O)=O     350